Computed bond lengths and angles (isolated molecules, atoms numbered as in the SMILES, hydrogens last)

CC(=O)Nc1cocc1Cl

bond: length (Å)
- C1-C2: 1.507
- C2=O3: 1.215
- C2-N4: 1.367
- N4-C5: 1.389
- C5:C6: 1.360
- C6:O7: 1.367
- O7:C8: 1.351
- C8:C9: 1.354
- C9-Cl10: 1.710
- C9:C5: 1.431

angle: value (degrees)
- C1-C2-O3: 123.1
- C1-C2-N4: 115.2
- O3-C2-N4: 121.7
- C2-N4-C5: 123.6
- N4-C5-C6: 130.8
- N4-C5-C9: 123.4
- C6-C5-C9: 105.8
- C5-C6-O7: 109.6
- C6-O7-C8: 107.9
- O7-C8-C9: 109.6
- C8-C9-Cl10: 128.1
- C8-C9-C5: 107.1
- Cl10-C9-C5: 124.9

Clc1nc(/N=C/c2ccc[nH]2)c[nH]1

bond: length (Å)
- Cl1-C2: 1.704
- C2:N3: 1.299
- N3:C4: 1.386
- C4-N5: 1.387
- N5=C6: 1.286
- C6-C7: 1.436
- C7:C8: 1.384
- C8:C9: 1.414
- C9:C10: 1.380
- C10:N11: 1.361
- C4:C12: 1.369
- C12:N13: 1.379
- N13:C2: 1.355
- N11:C7: 1.368

angle: value (degrees)
- Cl1-C2-N3: 126.0
- Cl1-C2-N13: 120.7
- N3-C2-N13: 113.4
- C2-N3-C4: 104.4
- N3-C4-N5: 124.6
- N3-C4-C12: 110.5
- N5-C4-C12: 124.9
- C4-N5-C6: 117.8
- N5-C6-C7: 120.2
- C6-C7-C8: 130.9
- C6-C7-N11: 121.5
- C8-C7-N11: 107.5
- C7-C8-C9: 107.4
- C8-C9-C10: 107.1